Reaction enthalpies from bond strengths, calculated (gas phase, 298.15 K, bond dissociation enthalpies in kJ/mol, ±2 kJ/mol)

C=CC(N)S(C)=O + hydrogen chloride, Cl -> C=CC(N)S(=O)CCl + hydrogen, [H][H]: ΔH 84.3 kJ/mol
  broken: C-H in C=CC(N)S(C)=O 418.4, Cl-H in hydrogen chloride, Cl 431.1
  formed: C-Cl in C=CC(N)S(=O)CCl 329.8, H-H in hydrogen, [H][H] 435.4

C=CC(NC(C)=O)S(C)=O + hydrogen sulfide, S -> CC(=O)NS + C=CCS(C)=O: ΔH 65.3 kJ/mol
  broken: N-C in C=CC(NC(C)=O)S(C)=O 347.6, S-H in hydrogen sulfide, S 380.5
  formed: N-S in CC(=O)NS 303.6, C-H in C=CCS(C)=O 359.2